# Calculated geometry (gas phase, Å, at the energy minimum)

44
C11H23BBrN3O4S
H -3.875 -0.237 3.123
Br 0.934 2.973 1.944
H 0.231 -2.934 -6.665
H 0.535 -0.855 -7.735
H -2.366 -0.829 4.949
H 0.729 1.266 -4.869
H -3.459 1.183 4.088
C -1.297 -1.401 3.179
H -1.923 2.919 1.840
N -0.260 -2.064 3.957
C 1.854 0.931 -3.077
O 0.814 -0.437 -6.922
H 0.290 -0.201 -2.471
H 2.319 -0.661 -0.606
C 0.269 0.181 2.078
H -1.167 0.332 4.441
N 0.655 0.725 -2.280
C -1.941 -0.339 4.067
C -1.619 1.974 2.294
C -3.061 0.434 3.395
O 1.192 -0.734 -4.623
H -1.367 2.166 3.338
H -2.089 -2.085 2.847
H 2.314 0.608 1.527
C 1.568 -0.168 1.349
C 1.553 0.641 -4.526
O -2.689 1.062 2.177
C 0.870 0.882 -0.857
H -1.374 -0.722 1.259
H 0.132 -2.820 3.411
H 2.429 0.841 -5.144
O 0.481 -2.578 -5.814
H 0.656 -1.174 -0.320
B 0.820 -1.254 -5.819
C 1.371 -0.366 -0.147
H 1.938 -1.091 1.795
N -0.671 -0.936 1.953
H 2.696 0.301 -2.760
H 0.511 0.315 3.134
H 1.567 1.710 -0.706
S -0.737 1.432 -0.192
H -0.638 -2.455 4.810
C -0.356 1.492 1.563
H 2.160 1.974 -2.984

Structure: N[C@H]1CCOC[C@]2(Br)S[C@H](NCCOB(O)O)CC[C@@H]2N1

44
C11H23BBrN3O4S
Br -0.471 2.113 0.742
C 3.024 -1.029 2.967
H 1.386 -1.226 1.095
O 0.617 -0.773 3.439
H 0.448 -2.338 -0.873
H 2.052 1.439 1.633
C 1.257 -0.216 0.694
H -1.132 0.906 -1.522
H 0.488 1.258 3.126
C -3.110 0.461 -1.486
C 1.940 -0.559 3.925
S -1.421 -0.872 0.887
C -3.632 1.349 -2.603
N 4.352 0.937 2.425
H -1.879 -1.879 -1.161
H -1.041 0.385 3.220
H 3.908 1.440 3.184
C -0.015 0.330 2.849
H 1.027 0.652 -1.257
H 2.214 -0.621 -1.153
H 3.926 -1.255 3.539
H 4.019 -0.621 1.132
H 2.006 -1.140 4.844
H -2.859 2.070 -2.888
H -4.722 -0.065 -5.897
O -1.941 -0.231 -4.454
O -3.809 -0.347 -5.846
C 3.448 -0.046 1.865
B -3.252 0.030 -4.657
H -3.707 -0.452 -1.453
H -4.490 1.909 -2.236
C 1.215 -0.333 -0.825
N 2.366 0.620 1.131
O -4.088 0.644 -3.743
H -1.689 -0.115 -3.517
C -1.232 -1.028 -0.940
C 0.205 -1.367 -1.309
H 4.592 1.619 1.717
C -0.069 0.225 1.312
N -1.710 0.096 -1.714
H 2.689 -1.971 2.533
H -3.232 0.972 -0.527
H 0.258 -1.467 -2.394
H 2.064 0.495 4.196

Structure: N[C@H]1CCOC[C@]2(Br)S[C@@H](NCCOB(O)O)CC[C@H]2N1

44
C11H23BBrN3O4S
O -3.704 -2.846 -0.714
H 0.523 -3.193 -1.445
C 1.783 3.997 0.765
H 3.095 0.840 0.514
O -4.816 -4.603 -1.779
C -1.294 -0.383 0.867
H -0.692 -3.090 -2.717
S 1.281 -1.099 0.134
H -0.591 -5.237 -1.300
C 0.242 1.494 0.107
H -4.652 -5.451 -2.192
C 0.906 3.217 1.754
O -2.473 -4.668 -1.726
H 0.962 2.749 3.727
C 1.253 0.557 -0.568
N 1.554 3.224 3.057
H -0.918 -0.246 1.881
H -0.079 3.703 1.766
C -1.183 0.938 0.121
H 1.212 4.264 -0.125
H -1.810 1.679 0.619
C -1.233 -4.379 -1.106
H 2.053 4.942 1.246
H 3.296 0.483 -1.202
H -1.558 0.845 -0.900
N 0.677 1.810 1.464
Br 0.803 0.531 -2.514
H -1.031 -1.146 -1.716
C -0.517 -1.512 0.209
H 1.483 1.273 1.753
B -3.646 -4.017 -1.391
H -2.340 -0.688 0.930
C 3.052 3.292 0.319
C -0.554 -3.129 -1.637
H 1.687 4.171 3.385
H -2.839 -2.390 -0.733
N -1.111 -1.905 -1.052
H 3.770 4.031 -0.033
H -1.366 -4.301 -0.022
H 3.505 2.750 1.153
H 0.243 2.405 -0.494
O 2.836 2.416 -0.785
H -0.517 -2.383 0.866
C 2.707 1.055 -0.486

Structure: N[C@H]1CCOC[C@@]2(Br)S[C@H](NCCOB(O)O)CC[C@H]2N1

49
C16H26N4O2S
H -3.097 -2.863 5.068
C 3.395 -2.626 -0.176
H 2.668 0.541 -0.911
C -2.290 -1.989 2.162
C 2.444 0.142 0.083
C 3.729 -0.324 0.763
H -2.920 3.884 0.518
H 0.100 2.751 -1.417
C -1.783 3.750 -1.318
C -2.229 -1.723 3.513
N 0.267 -0.584 -0.814
H -2.254 1.533 -2.914
H -1.318 4.730 -1.197
N -3.430 -3.616 3.219
H 3.496 -0.657 1.779
O -0.770 0.268 2.311
H -0.034 1.240 0.130
N -2.928 -2.730 4.090
H 3.157 -3.044 0.807
H -1.178 3.579 -3.896
C 1.462 -1.011 -0.081
H 1.994 0.947 0.666
C -1.378 1.439 -2.266
H 4.422 0.513 0.856
H -3.312 -3.693 1.131
H -0.635 0.833 -2.786
H -1.767 -0.935 4.072
H 1.403 -2.983 -0.938
H 1.205 -1.381 0.925
C -2.208 3.214 0.040
H -2.302 -0.228 -1.267
O -1.783 -1.327 1.069
C -1.057 -0.196 1.241
H 2.328 -1.805 -1.862
H -0.275 -1.408 -1.053
H -2.670 3.879 -1.945
H 0.295 2.915 -3.760
C 4.376 -1.471 -0.005
H 4.686 -1.114 -0.991
C -0.799 2.837 -2.036
C -1.799 0.703 -0.994
C -3.043 -3.169 2.030
H 5.276 -1.811 0.509
H -1.352 3.116 0.711
H 3.848 -3.429 -0.759
C -0.601 0.342 -0.106
N -0.382 3.490 -3.274
S -3.064 1.625 -0.080
C 2.111 -2.155 -0.849

Structure: N[C@H]1CCS[C@H]([C@H](NC2CCCCC2)C(=O)Oc2cn[nH]c2)C1

49
C16H26N4O2S
C -1.546 -3.171 -3.685
H 0.957 -2.458 -2.671
H 1.188 -1.225 -0.368
H 1.498 3.989 1.162
H 1.218 4.833 -1.356
N 1.985 4.242 -1.653
C 0.238 -2.843 -1.941
C -2.319 -1.995 -3.101
C -2.568 -0.252 4.271
H -3.028 -2.366 -2.354
H 3.144 4.428 0.748
H 3.050 2.590 -1.033
C -0.530 -1.663 -1.362
N -2.290 -0.676 5.526
H 0.806 -3.328 -1.145
N -0.986 -0.920 5.731
C -0.696 -3.844 -2.613
H 0.063 2.863 -0.905
H 1.033 1.586 -1.638
C -1.355 -0.219 3.630
H -3.560 -0.010 3.939
C 2.177 3.154 -0.699
H 2.809 4.829 -1.691
C -1.369 -0.996 -2.447
C 2.986 2.478 1.620
H -2.229 -3.892 -4.136
H -1.932 -0.156 -2.033
C 0.953 2.238 -0.770
S 2.323 0.835 1.192
H 0.243 1.973 1.256
C 0.743 1.390 0.483
N 0.424 -0.710 -0.792
H -1.095 0.554 -0.170
C 2.430 3.602 0.741
H 2.794 2.678 2.673
H -0.687 -0.585 -3.195
H -0.893 -2.807 -4.484
H -2.934 -0.816 6.280
C -0.143 0.167 0.201
C -0.428 -0.558 1.513
O -0.058 -1.661 1.794
H -2.906 -1.500 -3.875
H 0.660 -0.764 4.445
H -0.117 -4.662 -3.042
O -1.154 0.240 2.346
C -0.401 -0.642 4.572
H -1.355 -4.284 -1.858
H 4.063 2.391 1.483
H -1.206 -2.056 -0.587

Structure: N[C@H]1CCS[C@H]([C@@H](NC2CCCCC2)C(=O)Oc2cn[nH]c2)C1

49
C16H26N4O2S
N -2.882 -4.176 -2.270
N 4.861 1.590 1.236
H 5.819 1.328 1.436
S 1.670 -1.609 0.816
H -2.744 -3.501 -0.244
H 3.688 -0.348 2.592
C 3.423 -1.916 1.136
H 2.253 1.272 1.258
C -0.101 -0.676 -1.703
O 0.273 -0.766 -2.843
C -3.861 1.398 0.976
H -1.695 1.595 -1.722
H -3.494 -4.966 -2.198
H 0.687 1.217 -1.341
C -1.633 -2.452 -1.875
N -0.354 0.654 0.399
H -2.408 0.365 2.175
N -2.395 -3.839 -3.472
H 3.891 -2.281 0.220
H -3.191 1.698 3.012
C 4.147 -0.688 1.662
C -2.456 -3.374 -1.271
C -2.121 1.905 -0.764
C 0.494 0.331 -0.722
H 2.377 -0.544 -1.205
C -1.625 2.302 1.663
C 4.136 0.459 0.663
H -4.679 0.731 1.252
H -2.488 2.925 -0.908
H 2.768 1.755 -0.359
H -4.052 1.033 -1.147
O -1.041 -1.451 -1.142
H -0.838 2.277 2.423
C -1.028 1.946 0.305
H 5.185 -0.955 1.884
H 4.900 2.355 0.575
H 0.160 0.579 1.266
C -3.281 0.994 -0.375
C -2.780 1.384 2.052
H -0.308 2.732 0.025
H -1.983 3.333 1.616
C 1.878 -0.187 -0.300
H -1.097 -2.304 -4.052
C -1.623 -2.778 -3.247
C 2.719 0.911 0.339
H -2.925 -0.035 -0.321
H -4.284 2.405 0.904
H 4.594 0.096 -0.269
H 3.444 -2.724 1.865

Structure: N[C@H]1CCS[C@@H]([C@H](NC2CCCCC2)C(=O)Oc2cn[nH]c2)C1